## Conformers (calculated, isolated molecules, atoms numbered as in the SMILES, hydrogens last, ±0.1 kcal/mol)

### NS(=O)(=O)c1cncc(CCO)n1

conformer: shape | relative energy (kcal/mol)
1: H14-N1-S2-O3 -4°; N1-S2-C5-C6 117°; C8-C9-C10-C11 141°; C9-C10-C11-O12 71°; C10-C11-O12-H22 -59°; hydrogen bond O12-H···N13 2.11 Å | 0.00
2: H14-N1-S2-O3 2°; N1-S2-C5-C6 -127°; C8-C9-C10-C11 125°; C9-C10-C11-O12 70°; C10-C11-O12-H22 -46°; hydrogen bond O12-H···N13 2.06 Å | 0.19
3: H14-N1-S2-O3 -127°; N1-S2-C5-C6 -122°; C8-C9-C10-C11 -94°; C9-C10-C11-O12 65°; C10-C11-O12-H22 -171° | 1.03
4: H14-N1-S2-O3 -126°; N1-S2-C5-C6 -121°; C8-C9-C10-C11 -103°; C9-C10-C11-O12 -180°; C10-C11-O12-H22 72° | 2.20

### NS(=O)(=O)c1cncc(O)n1

1: H12-N1-S2-O3 -2°; N1-S2-C5-C6 121°; C8-C9-O10-H16 179° | 0.00
2: H12-N1-S2-O3 -48°; N1-S2-C5-C6 -178°; C8-C9-O10-H16 180° | 1.08
3: H12-N1-S2-O3 -52°; N1-S2-C5-C6 138°; C8-C9-O10-H16 1° | 3.29
4: H12-N1-S2-O3 144°; N1-S2-C5-C6 -124°; C8-C9-O10-H16 0° | 4.36

### NS(=O)(=O)c1cnccc1CCc1coc2cnccc12

1: H22-N1-S2-O3 -147°; N1-S2-C5-C6 -114°; C9-C10-C11-C12 -83°; C10-C11-C12-C13 -180°; C11-C12-C13-C14 -103° | 0.00
2: H22-N1-S2-O3 -26°; N1-S2-C5-C6 -113°; C9-C10-C11-C12 -88°; C10-C11-C12-C13 60°; C11-C12-C13-C14 -110° | 0.13
3: H22-N1-S2-O3 120°; N1-S2-C5-C6 24°; C9-C10-C11-C12 108°; C10-C11-C12-C13 -49°; C11-C12-C13-C14 109° | 0.51
4: H22-N1-S2-O3 2°; N1-S2-C5-C6 0°; C9-C10-C11-C12 -89°; C10-C11-C12-C13 56°; C11-C12-C13-C14 -112° | 0.60

### NS(=O)(=O)c1cnccn1

1: H11-N1-S2-O3 175°; N1-S2-C5-C6 139° | 0.00
2: H11-N1-S2-O3 141°; N1-S2-C5-C6 -122° | 0.92
3: H11-N1-S2-O3 -3°; N1-S2-C5-C6 1° | 2.97